# Bond dissociation enthalpies (computed, gas phase, 298.15 K, from a machine-learned potential, ±0.5 kcal/mol)

## O=C(CBr)Nc1cccc(Br)c1

| bond | radicals formed | bond dissociation enthalpy (kcal/mol) |
| --- | --- | --- |
| C-C | O=[C]Nc1cccc(Br)c1 + [CH2]Br | 86.4 |
| C-Br | [CH2]C(=O)Nc1cccc(Br)c1 + bromine atom ([Br]) | 65.7 |
| C-N | O=[C]CBr + [NH]c1cccc(Br)c1 | 84.6 |
| C-N | [NH]C(=O)CBr + Brc1c[c]ccc1 | 112.1 |
| C-Br | O=C(CBr)Nc1c[c]ccc1 + bromine atom ([Br]) | 81.8 |
| C-H | O=C([CH]Br)Nc1cccc(Br)c1 + hydrogen atom ([H]) | 93.9 |
| N-H | O=C(CBr)[N]c1cccc(Br)c1 + hydrogen atom ([H]) | 98.3 |
| C-H | O=C(CBr)Nc1[c]ccc(Br)c1 + hydrogen atom ([H]) | 114.0 |
| C-H | O=C(CBr)Nc1c[c]cc(Br)c1 + hydrogen atom ([H]) | 112.8 |
| C-H | O=C(CBr)Nc1cc[c]c(Br)c1 + hydrogen atom ([H]) | 114.8 |
| C-H | O=C(CBr)Nc1[c]c(Br)ccc1 + hydrogen atom ([H]) | 114.7 |

## O=C(Cl)CC(F)F

| bond | radicals formed | bond dissociation enthalpy (kcal/mol) |
| --- | --- | --- |
| C-Cl | O=[C]CC(F)F + chlorine atom ([Cl]) | 84.0 |
| C-C | O=[C]Cl + [CH2]C(F)F | 85.9 |
| C-C | [CH2]C(=O)Cl + F[CH]F | 88.3 |
| C-F | O=C(Cl)C[CH]F + fluorine atom ([F]) | 120.0 |
| C-H | O=C(Cl)[CH]C(F)F + hydrogen atom ([H]) | 97.7 |
| C-H | O=C(Cl)C[C](F)F + hydrogen atom ([H]) | 102.1 |

## CC(=O)OC1CCC(CN)C1

| bond | radicals formed | bond dissociation enthalpy (kcal/mol) |
| --- | --- | --- |
| C-C | methyl radical ([CH3]) + NCC1CCC(O[C]=O)C1 | 93.5 |
| C-O | acetyl radical (C[C]=O) + NCC1CCC([O])C1 | 99.6 |
| C-O | CC([O])=O + NCC1C[CH]CC1 | 88.2 |
| C-C | CC(=O)OC1C[CH]CC1 + [CH2]N | 79.3 |
| C-N | [CH2]C1CCC(OC(C)=O)C1 + amino radical ([NH2]) | 85.6 |
| C-H | [CH2]C(=O)OC1CCC(CN)C1 + hydrogen atom ([H]) | 98.4 |
| C-H | CC(=O)O[C]1CCC(CN)C1 + hydrogen atom ([H]) | 97.5 |
| C-H | CC(=O)OC1[CH]CC(CN)C1 + hydrogen atom ([H]) | 97.2 |
| C-H | CC(=O)OC1C[CH]C(CN)C1 + hydrogen atom ([H]) | 97.1 |
| C-H | CC(=O)OC1CC[C](CN)C1 + hydrogen atom ([H]) | 95.9 |
| C-H | CC(=O)OC1CCC([CH]N)C1 + hydrogen atom ([H]) | 92.3 |
| N-H | CC(=O)OC1CCC(C[NH])C1 + hydrogen atom ([H]) | 99.3 |
| C-H | CC(=O)OC1[CH]C(CN)CC1 + hydrogen atom ([H]) | 97.3 |

## CCc1cc(Br)ncn1

| bond | radicals formed | bond dissociation enthalpy (kcal/mol) |
| --- | --- | --- |
| C-C | methyl radical ([CH3]) + [CH2]c1cc(Br)ncn1 | 80.4 |
| C-C | ethyl radical ([CH2]C) + Brc1c[c]ncn1 | 100.4 |
| C-Br | CCc1c[c]ncn1 + bromine atom ([Br]) | 77.0 |
| C-H | [CH2]Cc1cc(Br)ncn1 + hydrogen atom ([H]) | 102.1 |
| C-H | C[CH]c1cc(Br)ncn1 + hydrogen atom ([H]) | 89.2 |
| C-H | CCc1[c]c(Br)ncn1 + hydrogen atom ([H]) | 115.0 |
| C-H | CCc1cc(Br)n[c]n1 + hydrogen atom ([H]) | 109.1 |

## Cc1cccc(C(=O)NCC(C)C)c1

| bond | radicals formed | bond dissociation enthalpy (kcal/mol) |
| --- | --- | --- |
| C-C | methyl radical ([CH3]) + CC(C)CNC(=O)c1c[c]ccc1 | 103.4 |
| C-C | Cc1c[c]ccc1 + CC(C)CN[C]=O | 101.1 |
| C-N | Cc1cccc([C]=O)c1 + CC(C)C[NH] | 96.2 |
| C-N | Cc1cccc(C([NH])=O)c1 + [CH2]C(C)C | 95.2 |
| C-C | [CH2]NC(=O)c1cccc(C)c1 + isopropyl radical (C[CH]C) | 81.9 |
| C-C | C[CH]CNC(=O)c1cccc(C)c1 + methyl radical ([CH3]) | 89.5 |
| C-H | [CH2]c1cccc(C(=O)NCC(C)C)c1 + hydrogen atom ([H]) | 89.8 |
| C-H | Cc1[c]ccc(C(=O)NCC(C)C)c1 + hydrogen atom ([H]) | 112.7 |
| C-H | Cc1c[c]cc(C(=O)NCC(C)C)c1 + hydrogen atom ([H]) | 112.6 |
| C-H | Cc1cc[c]c(C(=O)NCC(C)C)c1 + hydrogen atom ([H]) | 110.9 |
| N-H | Cc1cccc(C(=O)[N]CC(C)C)c1 + hydrogen atom ([H]) | 106.2 |
| C-H | Cc1cccc(C(=O)N[CH]C(C)C)c1 + hydrogen atom ([H]) | 93.6 |
| C-H | C[C](C)CNC(=O)c1cccc(C)c1 + hydrogen atom ([H]) | 97.6 |
| C-H | [CH2]C(C)CNC(=O)c1cccc(C)c1 + hydrogen atom ([H]) | 101.7 |
| C-H | Cc1[c]c(C(=O)NCC(C)C)ccc1 + hydrogen atom ([H]) | 110.7 |

## CCCNC(=O)C[N+](=O)[O-]

| bond | radicals formed | bond dissociation enthalpy (kcal/mol) |
| --- | --- | --- |
| C-C | methyl radical ([CH3]) + [CH2]CNC(=O)C[N+](=O)[O-] | 90.8 |
| C-C | ethyl radical ([CH2]C) + [CH2]NC(=O)C[N+](=O)[O-] | 83.5 |
| C-N | [CH2]CC + [NH]C(=O)C[N+](=O)[O-] | 99.8 |
| C-N | CCC[NH] + O=[C]C[N+](=O)[O-] | 100.6 |
| C-C | CCCN[C]=O + [CH2][N+](=O)[O-] | 85.9 |
| C-H | [CH2]CCNC(=O)C[N+](=O)[O-] + hydrogen atom ([H]) | 101.6 |
| C-H | C[CH]CNC(=O)C[N+](=O)[O-] + hydrogen atom ([H]) | 99.7 |
| C-H | CC[CH]NC(=O)C[N+](=O)[O-] + hydrogen atom ([H]) | 93.7 |
| N-H | CCC[N]C(=O)C[N+](=O)[O-] + hydrogen atom ([H]) | 109.0 |
| C-H | CCCNC(=O)[CH][N+](=O)[O-] + hydrogen atom ([H]) | 95.9 |
| C-N | [CH2]C(=O)NCCC + O=[N+][O-] | 55.8 |

## O=CCNC(=O)NCCl

| bond | radicals formed | bond dissociation enthalpy (kcal/mol) |
| --- | --- | --- |
| C-C | formyl radical ([CH]=O) + [CH2]NC(=O)NCCl | 78.8 |
| C-N | [CH2]C=O + [NH]C(=O)NCCl | 86.2 |
| C-N | [NH]CC=O + O=[C]NCCl | 97.4 |
| C-N | O=[C]NCC=O + [NH]CCl | 95.4 |
| C-N | [NH]C(=O)NCC=O + [CH2]Cl | 91.3 |
| C-Cl | [CH2]NC(=O)NCC=O + chlorine atom ([Cl]) | 79.5 |
| C-H | O=[C]CNC(=O)NCCl + hydrogen atom ([H]) | 92.0 |
| C-H | O=C[CH]NC(=O)NCCl + hydrogen atom ([H]) | 79.6 |
| N-H | O=CC[N]C(=O)NCCl + hydrogen atom ([H]) | 105.9 |
| N-H | O=CCNC(=O)[N]CCl + hydrogen atom ([H]) | 106.1 |
| C-H | O=CCNC(=O)N[CH]Cl + hydrogen atom ([H]) | 96.5 |

## CC(=O)OC1CC(=O)N(O)C1

| bond | radicals formed | bond dissociation enthalpy (kcal/mol) |
| --- | --- | --- |
| C-C | methyl radical ([CH3]) + O=[C]OC1CC(=O)N(O)C1 | 95.5 |
| C-O | acetyl radical (C[C]=O) + [O]C1CC(=O)N(O)C1 | 101.3 |
| C-O | CC([O])=O + O=C1C[CH]CN1O | 88.3 |
| N-O | CC(=O)OC1C[N]C(=O)C1 + hydroxyl radical ([OH]) | 69.2 |
| C-H | [CH2]C(=O)OC1CC(=O)N(O)C1 + hydrogen atom ([H]) | 98.6 |
| C-H | CC(=O)O[C]1CC(=O)N(O)C1 + hydrogen atom ([H]) | 99.2 |
| C-H | CC(=O)OC1[CH]C(=O)N(O)C1 + hydrogen atom ([H]) | 96.1 |
| O-H | CC(=O)OC1CC(=O)N([O])C1 + hydrogen atom ([H]) | 79.8 |
| C-H | CC(=O)OC1[CH]N(O)C(=O)C1 + hydrogen atom ([H]) | 92.5 |